## Computed vibrations of C#CCC(=O)CC=C, C7H8O (gas phase, harmonic)

Vibrational wavenumbers, cm⁻¹: 34, 60, 86, 150, 218, 317, 342, 400, 472, 508, 587, 646, 658, 669, 787, 924, 934, 948, 974, 988, 1023, 1099, 1183, 1222, 1279, 1303, 1317, 1327, 1453, 1456, 1476, 1688, 1778, 2179, 3048, 3064, 3122, 3125, 3147, 3159, 3242, 3464
Zero-point energy: 334.1 kJ/mol
Entropy at 298.15 K (vibrations below 60 cm^-1 counted as 60): 391.0 J/(mol K)
Rotational constants (GHz): 2.162, 1.933, 1.167